# Bond dissociation enthalpies, computed (isolated molecules, 298.15 K, machine-learned potential, ±1.9 kJ/mol)

## O=C(CO)C(=O)C(F)F

bond,radicals formed,bond dissociation enthalpy (kJ/mol)
O-H,[O]CC(=O)C(=O)C(F)F + [H],458
C-F,O=C([CH]F)C(=O)CO + [F],434
C-H,O=C(CO)C(=O)[C](F)F + [H],381
C-O,[CH2]C(=O)C(=O)C(F)F + [OH],362
C-C,O=[C]C(=O)CO + F[CH]F,329
C-C,O=[C]C(=O)C(F)F + [CH2]O,325
C-H,O=C([CH]O)C(=O)C(F)F + [H],322
C-C,O=[C]CO + O=[C]C(F)F,309

## O=C(Cl)C(=O)CCl

bond,radicals formed,bond dissociation enthalpy (kJ/mol)
C-H,O=C(Cl)C(=O)[CH]Cl + [H],366
C-C,O=[C]C(=O)Cl + [CH2]Cl,329
C-Cl,O=[C]C(=O)CCl + [Cl],325
C-Cl,[CH2]C(=O)C(=O)Cl + [Cl],303
C-C,O=[C]Cl + O=[C]CCl,294